Bond strengths (computed, isolated molecules, 298.15 K, ±2 kJ/mol):

ClCCCCCc1ccccc1:

{"bond": "C-H", "radicals_formed": "ClCCCCCc1cc[c]cc1 + [H] (hydrogen atom)", "bond_dissociation_enthalpy_kj_per_mol": 471}
{"bond": "C-H", "radicals_formed": "ClCCCCCc1c[c]ccc1 + [H] (hydrogen atom)", "bond_dissociation_enthalpy_kj_per_mol": 471}
{"bond": "C-H", "radicals_formed": "ClCCCCCc1[c]cccc1 + [H] (hydrogen atom)", "bond_dissociation_enthalpy_kj_per_mol": 470}
{"bond": "C-C", "radicals_formed": "[CH2]CCCCCl + [c]1ccccc1 (phenyl radical)", "bond_dissociation_enthalpy_kj_per_mol": 430}
{"bond": "C-H", "radicals_formed": "ClCC[CH]CCc1ccccc1 + [H] (hydrogen atom)", "bond_dissociation_enthalpy_kj_per_mol": 414}
{"bond": "C-H", "radicals_formed": "ClCCC[CH]Cc1ccccc1 + [H] (hydrogen atom)", "bond_dissociation_enthalpy_kj_per_mol": 413}
{"bond": "C-H", "radicals_formed": "ClC[CH]CCCc1ccccc1 + [H] (hydrogen atom)", "bond_dissociation_enthalpy_kj_per_mol": 409}
{"bond": "C-H", "radicals_formed": "Cl[CH]CCCCc1ccccc1 + [H] (hydrogen atom)", "bond_dissociation_enthalpy_kj_per_mol": 407}
{"bond": "C-C", "radicals_formed": "[CH2]CCCl + [CH2]Cc1ccccc1", "bond_dissociation_enthalpy_kj_per_mol": 376}
{"bond": "C-C", "radicals_formed": "[CH2]CCl + [CH2]CCc1ccccc1", "bond_dissociation_enthalpy_kj_per_mol": 373}
{"bond": "C-C", "radicals_formed": "[CH2]Cl + [CH2]CCCc1ccccc1", "bond_dissociation_enthalpy_kj_per_mol": 370}
{"bond": "C-H", "radicals_formed": "ClCCCC[CH]c1ccccc1 + [H] (hydrogen atom)", "bond_dissociation_enthalpy_kj_per_mol": 369}
{"bond": "C-Cl", "radicals_formed": "[Cl] (chlorine atom) + [CH2]CCCCc1ccccc1", "bond_dissociation_enthalpy_kj_per_mol": 356}
{"bond": "C-C", "radicals_formed": "[CH2]CCCCl + [CH2]c1ccccc1 (benzyl radical)", "bond_dissociation_enthalpy_kj_per_mol": 323}

FC(F)(F)CCCCBr:

{"bond": "C-F", "radicals_formed": "[F] (fluorine atom) + F[C](F)CCCCBr", "bond_dissociation_enthalpy_kj_per_mol": 534}
{"bond": "C-H", "radicals_formed": "FC(F)(F)[CH]CCCBr + [H] (hydrogen atom)", "bond_dissociation_enthalpy_kj_per_mol": 425}
{"bond": "C-C", "radicals_formed": "F[C](F)F + [CH2]CCCBr", "bond_dissociation_enthalpy_kj_per_mol": 423}
{"bond": "C-H", "radicals_formed": "FC(F)(F)C[CH]CCBr + [H] (hydrogen atom)", "bond_dissociation_enthalpy_kj_per_mol": 418}
{"bond": "C-H", "radicals_formed": "FC(F)(F)CCC[CH]Br + [H] (hydrogen atom)", "bond_dissociation_enthalpy_kj_per_mol": 412}
{"bond": "C-H", "radicals_formed": "FC(F)(F)CC[CH]CBr + [H] (hydrogen atom)", "bond_dissociation_enthalpy_kj_per_mol": 404}
{"bond": "C-C", "radicals_formed": "[CH2]C(F)(F)F + [CH2]CCBr", "bond_dissociation_enthalpy_kj_per_mol": 389}
{"bond": "C-C", "radicals_formed": "[CH2]CCC(F)(F)F + [CH2]Br", "bond_dissociation_enthalpy_kj_per_mol": 375}
{"bond": "C-C", "radicals_formed": "[CH2]CC(F)(F)F + [CH2]CBr", "bond_dissociation_enthalpy_kj_per_mol": 367}
{"bond": "C-Br", "radicals_formed": "[CH2]CCCC(F)(F)F + [Br] (bromine atom)", "bond_dissociation_enthalpy_kj_per_mol": 297}